Conformers (computed, isolated molecules, atoms numbered as in the SMILES, hydrogens last, ±0.4 kJ/mol)

O=C(O)c1cccc(Cc2ccncc2)c1:

conformer: shape | energy above the lowest (kJ/mol)
- 1: O1-C2-O3-H17 0°; O1-C2-C4-C5 -179°; C7-C8-C9-C10 63°; C8-C9-C10-C11 -122° | 0.0
- 2: O1-C2-O3-H17 0°; O1-C2-C4-C5 -178°; C7-C8-C9-C10 74°; C8-C9-C10-C11 -108° | 0.4
- 3: O1-C2-O3-H17 0°; O1-C2-C4-C5 -1°; C7-C8-C9-C10 -69°; C8-C9-C10-C11 113° | 0.8
- 4: O1-C2-O3-H17 0°; O1-C2-C4-C5 0°; C7-C8-C9-C10 -118°; C8-C9-C10-C11 56° | 0.9
- 5: O1-C2-O3-H17 0°; O1-C2-C4-C5 -179°; C7-C8-C9-C10 -113°; C8-C9-C10-C11 -118° | 1.2

CC(=O)Nc1cccc(NC(=O)c2nccs2)c1:

- 1: C1-C2-N4-C5 -177°; C2-N4-C5-C6 -2°; C8-C9-N10-C11 180°; C9-N10-C11-O12 0°; N10-C11-C13-N14 0° | 0.0
- 2: C1-C2-N4-C5 -177°; C2-N4-C5-C6 178°; C8-C9-N10-C11 1°; C9-N10-C11-O12 0°; N10-C11-C13-N14 0° | 1.3
- 3: C1-C2-N4-C5 -177°; C2-N4-C5-C6 -3°; C8-C9-N10-C11 -1°; C9-N10-C11-O12 0°; N10-C11-C13-N14 0°; hydrogen bond N10-H···N14 2.23 Å | 6.5
- 4: C1-C2-N4-C5 179°; C2-N4-C5-C6 -180°; C8-C9-N10-C11 -180°; C9-N10-C11-O12 0°; N10-C11-C13-N14 0°; hydrogen bond N10-H···N14 2.24 Å | 10.0
- 5: C1-C2-N4-C5 -1°; C2-N4-C5-C6 -141°; C8-C9-N10-C11 171°; C9-N10-C11-O12 2°; N10-C11-C13-N14 0° | 10.4

CS/C=C/C=C\c1cccs1:

- 1: C1-S2-C3-C4 -155°; C3-C4-C5-C6 -174°; C5-C6-C7-C8 33° | 0.0
- 2: C1-S2-C3-C4 -154°; C3-C4-C5-C6 174°; C5-C6-C7-C8 -32° | 0.0
- 3: C1-S2-C3-C4 -174°; C3-C4-C5-C6 174°; C5-C6-C7-C8 -34° | 0.5

CS/C=C\C=C/c1cccs1:

- 1: C1-S2-C3-C4 158°; C3-C4-C5-C6 169°; C5-C6-C7-C8 -32° | 0.0
- 2: C1-S2-C3-C4 -156°; C3-C4-C5-C6 -46°; C5-C6-C7-C8 -23° | 14.3

CS/C=C\C=C\c1cccs1:

- 1: C1-S2-C3-C4 157°; C3-C4-C5-C6 177°; C5-C6-C7-C8 -180° | 0.0
- 2: C1-S2-C3-C4 -180°; C3-C4-C5-C6 180°; C5-C6-C7-C8 -180° | 0.3
- 3: C1-S2-C3-C4 -161°; C3-C4-C5-C6 -177°; C5-C6-C7-C8 -1° | 4.1
- 4: C1-S2-C3-C4 -179°; C3-C4-C5-C6 -180°; C5-C6-C7-C8 1° | 4.4

O=C(C/N=C\c1cnon1)Nc1cnnc(/C=C/OC(F)(F)F)c1:

- 1: O1-C2-C3-N4 179°; C2-C3-N4-C5 -179°; N4-C5-C6-C7 -1°; O1-C2-N11-C12 0°; C2-N11-C12-C13 179°; hydrogen bond N11-H···N4 2.08 Å | 0.0
- 2: O1-C2-C3-N4 180°; C2-C3-N4-C5 -178°; N4-C5-C6-C7 -2°; O1-C2-N11-C12 0°; C2-N11-C12-C13 -179°; hydrogen bond N11-H···N4 2.08 Å | 4.2
- 3: O1-C2-C3-N4 -179°; C2-C3-N4-C5 176°; N4-C5-C6-C7 -177°; O1-C2-N11-C12 0°; C2-N11-C12-C13 1°; hydrogen bond N11-H···N4 2.07 Å | 5.5
- 4: O1-C2-C3-N4 180°; C2-C3-N4-C5 180°; N4-C5-C6-C7 0°; O1-C2-N11-C12 1°; C2-N11-C12-C13 1°; hydrogen bond N11-H···N4 2.07 Å | 5.9
- 5: O1-C2-C3-N4 180°; C2-C3-N4-C5 -180°; N4-C5-C6-C7 180°; O1-C2-N11-C12 1°; C2-N11-C12-C13 -1°; hydrogen bond N11-H···N4 2.07 Å | 10.5